# Reaction enthalpies from bond strengths, computed (gas phase, 298.15 K, bond dissociation enthalpies in kJ/mol, from a machine-learned potential, ±3 kJ/mol)

O=C1NC(=O)C(C2CCC2)C1B(O)O + S -> SC1CCC1 + O=C1CC(B(O)O)C(=O)N1
Broken: C-C in O=C1NC(=O)C(C2CCC2)C1B(O)O 356.0, S-H in S 380.5
Formed: C-S in SC1CCC1 320.4, C-H in O=C1CC(B(O)O)C(=O)N1 392.9
ΔH = 736.5 - 713.3 = 23.2 kJ/mol